Calculated tautomers (gas phase, 298.15 K, machine-learned potential, ±3 kJ/mol)

tautomer A	tautomer B	ΔH (A to B) (kJ/mol)	ΔG (A to B) (kJ/mol)	B at equilibrium (%)
CC(=O)Nc1ccc2cc(C3CC3)oc2c1	CC(O)=Nc1ccc2cc(C3CC3)oc2c1	44.0	46.5	<1
CC(=O)Nc1ccc2cc(C3CC3)oc2c1	C=C(O)Nc1ccc2cc(C3CC3)oc2c1	102.0	104.4	<1